## Conformers of C#C[C@H]1CC[C@H]2C[C@@H](C#N)C[C@H](P(C)C)S[C@@H]2N1 (calculated, gas phase, atoms numbered as in the SMILES, hydrogens last, machine-learned potential, ±0.1 kcal/mol)

conformer	shape	energy above the lowest (kcal/mol)
1	C11-C12-P13-C14 -84°; C2 on C3 axial; C7 on C6 equatorial; S16 on C17 equatorial	0.00
2	C11-C12-P13-C14 37°; C2 on C3 axial; C7 on C6 equatorial; S16 on C17 equatorial	1.44
3	C11-C12-P13-C14 170°; C2 on C3 axial; C7 on C6 equatorial; S16 on C17 equatorial	5.51
4	C11-C12-P13-C14 174°	6.74
5	C11-C12-P13-C14 59°	6.99